Calculated conformers (isolated molecules, atoms numbered as in the SMILES, hydrogens last, from a machine-learned potential, ±0.004 eV)

**CSc1ccc(N(C)C)[nH]1**

conformer	shape	energy above the lowest (eV)
1	C1-S2-C3-C4 -93°; C5-C6-N7-C8 -121°	0.000
2	C1-S2-C3-C4 94°; C5-C6-N7-C8 -117°	0.000

**C[Si](C)(C)c1ccc(C2CC2)[nH]1**

conformer	shape	energy above the lowest (eV)
1	C1-Si2-C5-C6 128°; C7-C8-C9-C10 33°	0.000
2	C1-Si2-C5-C6 -1°; C7-C8-C9-C10 -147°	0.032
3	C1-Si2-C5-C6 -52°; C7-C8-C9-C10 -35°	0.038

**C[Si](C)(C)c1ccc([C@@H]2CO2)[nH]1**

conformer	shape	energy above the lowest (eV)
1	C1-Si2-C5-C6 -109°; C7-C8-C9-C10 -124°	0.000
2	C1-Si2-C5-C6 40°; C7-C8-C9-C10 -126°	0.006
3	C1-Si2-C5-C6 -142°; C7-C8-C9-C10 48°	0.109

**C[Si](C)(C)c1ccc(OC(F)(F)F)[nH]1**

conformer	shape	energy above the lowest (eV)
1	C1-Si2-C5-C6 -20°; C7-C8-O9-C10 -85°; C8-O9-C10-F11 63°	0.000
2	C1-Si2-C5-C6 148°; C7-C8-O9-C10 -81°; C8-O9-C10-F11 64°	0.001
3	C1-Si2-C5-C6 0°; C7-C8-O9-C10 0°; C8-O9-C10-F11 -180°	0.035